## Reaction enthalpies from bond strengths (calculated, gas phase, 298.15 K, bond dissociation enthalpies in kJ/mol, ±2 kJ/mol)

CC(=O)CSSCCF + hydrogen ([H][H]) -> O=CCSSCCF + methane (C)
Broken: C-C in CC(=O)CSSCCF 354, H-H in hydrogen ([H][H]) 435
Formed: C-H in O=CCSSCCF 373, C-H in methane (C) 438
ΔH = 789 - 811 = -22 kJ/mol

CC(=O)OCSSCBr + chlorine (ClCl) -> hydrogen chloride (Cl) + O=C(CCl)OCSSCBr
Broken: H-C in CC(=O)OCSSCBr 412, Cl-Cl in chlorine (ClCl) 242
Formed: H-Cl in hydrogen chloride (Cl) 431, C-Cl in O=C(CCl)OCSSCBr 314
ΔH = 654 - 745 = -91 kJ/mol

CCCSSCCC#N + bromine (BrBr) -> N#CCBr + CCCSSCBr
Broken: C-C in CCCSSCCC#N 325, Br-Br in bromine (BrBr) 192
Formed: C-Br in N#CCBr 243, C-Br in CCCSSCBr 267
ΔH = 517 - 510 = 7 kJ/mol